**Calculated enthalpies of homolysis (gas phase, 298.15 K, ±0.6 kcal/mol)**

N#Cc1ccc(C(N)(C#N)CB(O)O)cc1:

bond	radicals formed	enthalpy of homolysis (kcal/mol)
C-C	[C]#N + N#CC(N)(CB(O)O)c1cc[c]cc1	133.5
C-C	N#Cc1cc[c]cc1 + N#C[C](N)CB(O)O	84.8
C-N	N#C[C](CB(O)O)c1ccc(C#N)cc1 + [NH2]	67.5
C-C	N#Cc1ccc([C](N)CB(O)O)cc1 + [C]#N	95.7
C-C	N#C[C](N)c1ccc(C#N)cc1 + [CH2]B(O)O	61.9
C-B	[CH2]C(N)(C#N)c1ccc(C#N)cc1 + O[B]O	106.3
B-O	N#Cc1ccc(C(N)(C#N)C[B]O)cc1 + [OH]	149.3
C-H	N#Cc1[c]cc(C(N)(C#N)CB(O)O)cc1 + [H]	114.6
C-H	N#Cc1c[c]c(C(N)(C#N)CB(O)O)cc1 + [H]	113.8
N-H	N#Cc1ccc(C([NH])(C#N)CB(O)O)cc1 + [H]	103.5
C-H	N#Cc1ccc(C(N)(C#N)[CH]B(O)O)cc1 + [H]	97.2
O-H	N#Cc1ccc(C(N)(C#N)CB([O])O)cc1 + [H]	115.4

N#Cc1ccc(C(N)(C#N)Cc2ccco2)cc1:

bond	radicals formed	enthalpy of homolysis (kcal/mol)
C-C	[C]#N + N#CC(N)(Cc1ccco1)c1cc[c]cc1	133.7
C-C	N#Cc1cc[c]cc1 + N#C[C](N)Cc1ccco1	86.4
C-N	N#C[C](Cc1ccco1)c1ccc(C#N)cc1 + [NH2]	69.6
C-C	N#Cc1ccc([C](N)Cc2ccco2)cc1 + [C]#N	97.8
C-C	N#C[C](N)c1ccc(C#N)cc1 + [CH2]c1ccco1	50.9
C-C	[CH2]C(N)(C#N)c1ccc(C#N)cc1 + [c]1ccco1	114.6
C-H	N#Cc1[c]cc(C(N)(C#N)Cc2ccco2)cc1 + [H]	114.5
C-H	N#Cc1c[c]c(C(N)(C#N)Cc2ccco2)cc1 + [H]	114.1
N-H	N#Cc1ccc(C([NH])(C#N)Cc2ccco2)cc1 + [H]	103.7
C-H	N#Cc1ccc(C(N)(C#N)[CH]c2ccco2)cc1 + [H]	88.2
C-H	N#Cc1ccc(C(N)(C#N)Cc2[c]cco2)cc1 + [H]	120.7
C-H	N#Cc1ccc(C(N)(C#N)Cc2c[c]co2)cc1 + [H]	120.2
C-H	N#Cc1ccc(C(N)(C#N)Cc2cc[c]o2)cc1 + [H]	120.2

N#Cc1ccc(CC(N)(C#N)C=O)cc1:

bond	radicals formed	enthalpy of homolysis (kcal/mol)
C-C	[C]#N + N#CC(N)(C=O)Cc1cc[c]cc1	133.4
C-C	N#Cc1cc[c]cc1 + [CH2]C(N)(C#N)C=O	104.9
C-C	[CH2]c1ccc(C#N)cc1 + N#C[C](N)C=O	47.9
C-N	N#C[C](C=O)Cc1ccc(C#N)cc1 + [NH2]	71.4
C-C	N#Cc1ccc(C[C](N)C=O)cc1 + [C]#N	90.0
C-C	N#C[C](N)Cc1ccc(C#N)cc1 + [CH]=O	64.3
C-H	N#Cc1[c]cc(CC(N)(C#N)C=O)cc1 + [H]	114.8
C-H	N#Cc1c[c]c(CC(N)(C#N)C=O)cc1 + [H]	114.1
C-H	N#Cc1ccc([CH]C(N)(C#N)C=O)cc1 + [H]	91.9
N-H	N#Cc1ccc(CC([NH])(C#N)C=O)cc1 + [H]	103.9
C-H	N#Cc1ccc(CC(N)([C]=O)C#N)cc1 + [H]	91.2